Geometry and vibrations (calculated, isolated molecules, Å, at the energy minimum):

**O=C(Nc1cnnnc1)Nc1ccc2ccncc2n1, C12H9N7O**

29
C12H9N7O
H 3.316 -1.501 3.811
C 3.040 -0.868 2.978
H 2.221 1.449 0.064
H 1.046 -2.725 3.482
O -3.324 -0.952 -1.349
N -1.039 3.035 -3.789
C 3.879 0.129 2.548
C -0.305 -2.127 1.951
H -0.566 0.495 -0.876
C 0.850 -2.047 2.662
C 1.810 -1.055 2.319
N -2.157 2.957 -4.500
C 2.448 0.788 0.892
N -1.451 0.372 -1.370
C -0.523 -1.212 0.875
C -2.900 1.181 -3.216
H -3.695 0.473 -3.054
H -2.342 -2.069 0.479
N 0.339 -0.288 0.533
C -1.753 1.207 -2.433
C 1.502 -0.203 1.246
H -1.058 -2.867 2.183
C -2.241 -0.637 -0.905
H 0.098 2.310 -2.251
C -0.836 2.190 -2.788
N -1.714 -1.340 0.182
H 4.830 0.301 3.033
N -3.069 2.049 -4.219
N 3.594 0.956 1.511

Frequencies (harmonic, cm-1): 28, 35, 58, 71, 83, 150, 166, 175, 212, 226, 302, 335, 370, 384, 399, 406, 480, 514, 521, 546, 560, 579, 587, 652, 665, 692, 746, 755, 773, 786, 793, 806, 807, 817, 856, 888, 927, 944, 953, 959, 973, 986, 993, 996, 1037, 1067, 1076, 1097, 1158, 1184, 1210, 1236, 1243, 1283, 1293, 1316, 1330, 1378, 1399, 1411, 1432, 1454, 1485, 1506, 1542, 1558, 1611, 1617, 1643, 1646, 1674, 1788, 3164, 3167, 3186, 3187, 3203, 3203, 3255, 3351, 3632
Zero-point energy: 556 kJ/mol
Entropy at 298.15 K (vibrations below 60 cm^-1 counted as 60): 522.8 J/(mol K)
Rotational constants (GHz): 0.696, 0.181, 0.143

**O=C(Nc1cnnnc1)Nc1ncc(O/C=C\Nc2nnn[nH]2)o1, C10H9N11O3**

33
C10H9N11O3
N 1.302 -3.171 -1.779
H -0.938 -3.172 0.515
C 0.345 -3.700 -0.962
H -2.694 2.827 2.020
C -2.919 4.748 2.576
N -4.562 6.057 2.918
N 3.515 -5.087 -4.680
N -4.231 4.796 2.522
H 0.971 2.420 2.032
N -2.456 5.937 2.989
O -0.022 -4.853 -0.946
H 3.100 -2.128 -3.400
C 0.048 -1.448 0.049
N 2.662 -5.797 -3.971
C 2.013 -3.877 -2.739
O -0.805 1.317 1.768
H 1.297 1.409 -0.385
C 0.736 0.561 -0.044
C 1.914 -5.234 -3.016
H 1.496 -2.177 -1.675
O -0.674 -0.800 0.989
N 3.657 -3.786 -4.463
H -1.528 6.273 3.164
N -0.231 -2.778 -0.083
H -0.258 4.493 2.538
N 0.899 -0.723 -0.593
N -3.527 6.754 3.200
C -0.105 2.486 2.014
C -0.214 0.485 0.906
C 2.933 -3.192 -3.524
C -0.795 3.594 2.283
N -2.174 3.653 2.263
H 1.242 -5.887 -2.486

Frequencies (harmonic, cm-1): 8, 15, 20, 30, 39, 45, 67, 77, 88, 103, 145, 152, 203, 215, 245, 262, 305, 338, 354, 384, 402, 444, 461, 467, 492, 498, 514, 531, 581, 590, 640, 665, 699, 706, 707, 737, 739, 746, 755, 762, 780, 785, 835, 868, 884, 905, 929, 958, 973, 985, 1002, 1020, 1026, 1046, 1059, 1077, 1082, 1101, 1127, 1160, 1194, 1210, 1258, 1281, 1291, 1296, 1309, 1317, 1344, 1356, 1399, 1407, 1412, 1437, 1538, 1540, 1554, 1611, 1649, 1663, 1668, 1706, 1766, 1798, 3170, 3227, 3247, 3257, 3296, 3404, 3635, 3641, 3686
Zero-point energy: 601 kJ/mol
Entropy at 298.15 K (vibrations below 60 cm^-1 counted as 60): 633.1 J/(mol K)
Rotational constants (GHz): 0.945, 0.058, 0.056

**O=C(Nc1cnnnc1)c1ccnc(C[C@@H]2CCNCS2)c1, C14H16N6OS**

38
C14H16N6OS
C 2.232 -3.410 -1.664
H -0.707 3.910 -2.707
C 1.096 1.217 -1.779
C 0.597 1.130 -0.486
N -0.846 2.998 -0.871
O 2.902 0.513 -3.162
H -0.314 -0.644 2.774
H -3.007 -1.468 3.494
C -0.383 2.031 -0.073
H 4.179 -1.332 -3.422
H -3.215 0.635 4.533
C 0.645 2.244 -2.600
H 1.102 -1.189 -1.226
H -3.409 2.117 2.582
C -1.040 1.892 1.267
H 0.949 0.379 0.207
H 1.365 -3.508 -1.020
C 3.760 -2.214 -2.969
H -0.325 1.525 2.004
H -1.378 2.879 1.585
C -3.158 1.065 2.425
C 2.071 0.228 -2.327
C -2.261 0.962 1.191
C -2.529 0.504 3.698
H -4.090 0.532 2.224
H 1.032 2.352 -3.602
C -0.322 3.103 -2.097
N 3.947 -4.506 -2.723
S -1.811 -0.779 0.880
C 2.631 -2.175 -2.160
N 4.381 -3.369 -3.225
N 2.875 -4.536 -1.941
H -1.621 1.057 3.948
H -2.841 1.249 0.312
N 1.907 -1.041 -1.815
H -1.005 -2.252 2.545
N -2.172 -0.909 3.625
C -1.236 -1.190 2.572

Frequencies (harmonic, cm-1): 18, 24, 30, 44, 60, 71, 90, 122, 153, 166, 198, 225, 237, 270, 297, 317, 338, 372, 382, 384, 403, 423, 463, 480, 514, 543, 570, 599, 616, 637, 659, 667, 689, 708, 763, 771, 778, 787, 841, 851, 868, 884, 891, 908, 924, 927, 938, 955, 970, 972, 997, 1004, 1012, 1022, 1067, 1082, 1084, 1106, 1126, 1135, 1154, 1177, 1199, 1210, 1229, 1247, 1270, 1287, 1297, 1300, 1316, 1324, 1341, 1344, 1367, 1387, 1388, 1398, 1409, 1434, 1471, 1476, 1487, 1497, 1508, 1513, 1531, 1604, 1609, 1614, 1650, 1765, 3027, 3038, 3049, 3053, 3064, 3079, 3099, 3105, 3121, 3162, 3183, 3197, 3217, 3258, 3517, 3585
Zero-point energy: 789 kJ/mol
Entropy at 298.15 K (vibrations below 60 cm^-1 counted as 60): 597.4 J/(mol K)
Rotational constants (GHz): 0.389, 0.143, 0.108

**O=C(Nc1cnnnc1)n1nnc(/C=N/c2nnno2)n1, C7H4N12O2**

25
C7H4N12O2
N 5.652 1.209 -1.943
N -4.079 0.491 0.829
N -6.842 -0.723 2.525
C 4.364 1.272 -1.631
H -3.208 -1.322 1.383
C 1.550 -0.604 -0.195
N -0.774 -0.824 0.504
C -5.274 0.074 1.378
C 3.686 0.205 -1.059
O 1.841 -1.711 0.143
N 6.333 0.096 -1.708
H 1.888 1.232 -0.972
N 5.748 -0.953 -1.169
N 0.197 -0.107 -0.026
O -6.388 0.550 0.850
N 2.332 0.350 -0.758
C -1.787 0.027 0.447
H 4.054 -1.831 -0.405
H 3.870 2.211 -1.850
N -7.407 -0.025 1.654
N -5.476 -0.700 2.404
C -3.110 -0.334 0.936
C 4.452 -0.930 -0.841
N -0.184 1.125 -0.395
N -1.438 1.225 -0.103

Frequencies (harmonic, cm-1): 19, 27, 39, 44, 62, 84, 99, 110, 166, 170, 216, 218, 248, 310, 338, 378, 399, 433, 497, 507, 528, 614, 639, 666, 682, 686, 729, 743, 748, 755, 777, 783, 868, 872, 894, 928, 953, 969, 993, 1005, 1009, 1052, 1068, 1080, 1092, 1119, 1194, 1203, 1214, 1286, 1296, 1341, 1370, 1395, 1402, 1409, 1414, 1433, 1519, 1544, 1570, 1607, 1620, 1704, 1857, 3119, 3170, 3251, 3564
Zero-point energy: 401 kJ/mol
Entropy at 298.15 K (vibrations below 60 cm^-1 counted as 60): 557.0 J/(mol K)
Rotational constants (GHz): 1.989, 0.085, 0.082

**O=C(Nc1cnnnc1)n1nnc(/C=N\c2nnno2)n1, C7H4N12O2**

25
C7H4N12O2
H 4.812 -1.108 0.492
N 0.046 -1.357 2.730
O -0.134 1.863 -2.400
N -0.076 -2.340 1.969
C -3.038 0.288 0.350
N 1.114 -2.738 1.416
N 3.446 0.341 -1.295
N -4.934 1.248 -0.520
N 3.322 -1.831 1.658
N 1.375 0.654 -1.143
N 2.452 0.949 -1.871
N 1.624 -0.127 -0.108
C -2.903 1.673 -1.536
N -4.351 0.475 0.388
C -2.236 0.879 -0.617
N -4.229 1.836 -1.462
C 0.037 1.136 -1.470
H -2.627 -0.354 1.121
C 3.745 -1.124 0.685
N -0.862 0.633 -0.593
H -2.403 2.188 -2.338
C 1.965 -1.882 1.901
C 2.928 -0.315 -0.222
O 1.434 -1.009 2.737
H -0.507 0.023 0.130

Frequencies (harmonic, cm-1): 16, 36, 38, 50, 65, 74, 77, 134, 150, 188, 225, 241, 303, 339, 348, 356, 378, 494, 507, 563, 566, 610, 631, 664, 669, 678, 684, 702, 748, 758, 773, 777, 858, 882, 899, 934, 953, 971, 979, 988, 1028, 1039, 1068, 1086, 1101, 1107, 1168, 1205, 1215, 1280, 1300, 1335, 1346, 1364, 1398, 1409, 1417, 1440, 1531, 1540, 1558, 1608, 1616, 1721, 1860, 3167, 3181, 3250, 3565
Zero-point energy: 402 kJ/mol
Entropy at 298.15 K (vibrations below 60 cm^-1 counted as 60): 553.3 J/(mol K)
Rotational constants (GHz): 0.531, 0.216, 0.158

**O=C(Nc1cnnnc1C(F)F)c1ccncc1, C10H7F2N5O**

25
C10H7F2N5O
N 0.420 -4.226 -1.362
C 0.661 -2.186 -0.116
N 0.408 3.921 1.452
C -1.075 -0.333 -0.348
C -0.699 -3.724 -1.893
C -0.425 1.856 0.586
C 0.612 2.682 1.021
N -0.813 4.426 1.485
H -1.217 -4.361 -2.598
H -2.577 1.934 0.350
C -1.205 -2.470 -1.581
H 0.803 0.280 0.162
H 1.235 -1.642 0.623
O -2.245 -0.068 -0.521
H 1.970 -3.887 -0.057
F 2.191 1.137 1.817
C -0.506 -1.676 -0.679
N -1.842 3.701 1.094
C 1.074 -3.461 -0.487
C -1.683 2.451 0.652
C 2.049 2.252 1.045
H -2.122 -2.107 -2.021
F 2.452 1.895 -0.205
H 2.695 3.039 1.423
N -0.161 0.568 0.156

Frequencies (harmonic, cm-1): 17, 33, 53, 55, 77, 110, 149, 169, 208, 226, 285, 343, 347, 380, 384, 426, 492, 507, 547, 572, 625, 629, 673, 696, 702, 715, 766, 816, 818, 852, 891, 902, 931, 964, 986, 991, 1008, 1010, 1078, 1085, 1093, 1113, 1127, 1142, 1242, 1246, 1254, 1257, 1298, 1351, 1360, 1376, 1398, 1439, 1444, 1523, 1538, 1596, 1608, 1629, 1645, 1767, 3155, 3177, 3186, 3193, 3220, 3262, 3628
Zero-point energy: 453 kJ/mol
Entropy at 298.15 K (vibrations below 60 cm^-1 counted as 60): 517.0 J/(mol K)
Rotational constants (GHz): 0.843, 0.246, 0.200